Computed positions (bohr) and forces (hartree/bohr, ±0.00018), one bond to hydrogen stretched or pressed. Atoms in the order of the SMILES, hydrogens last

molecule	bond	relaxed length (bohr)	length (bohr)	force on H, away from its neighbour (hartree/bohr)	energy above the relaxed shape (hartree)
COC(=O)[C@@H](O)CC(=O)CC=O	C7–H18	2.061	2.473	-0.0763	0.0192
CP(C)[C@@H]1CCC=C[C@H]1c1ccc(Cl)cc1	C7–H28	2.048	2.662	-0.0902	0.0376
NCC1=CC1	C2–H9	2.063	2.270	-0.0504	0.0058
C#CC[C@@H](O)CON=O	C3–H11	2.061	1.896	0.0718	0.0054

COC(=O)[C@@H](O)CC(=O)CC=O

atom	x (bohr)	y (bohr)	z (bohr)	Fx (hartree/bohr)	Fy (hartree/bohr)	Fz (hartree/bohr)
C1	5.312	-2.663	0.745	-0.0003	-0.0003	-0.0002
O2	3.698	-0.921	-0.566	0.0002	0.0002	0.0001
C3	2.025	-2.011	-2.096	-0.0002	-0.0012	0.0004
O4	1.903	-4.245	-2.520	0.0001	0.0008	0.0001
C5	0.347	-0.097	-3.414	-0.0036	0.0026	-0.0025
O6	-1.619	-1.362	-4.667	0.0008	0.0000	0.0002
C7	-0.751	1.881	-1.652	-0.0423	0.0356	-0.0336
C8	-2.065	0.763	0.619	-0.0034	0.0031	-0.0019
O9	-1.719	-1.397	1.288	0.0008	0.0000	-0.0008
C10	-3.815	2.495	2.082	-0.0001	0.0000	0.0008
C11	-3.444	2.215	4.898	0.0000	0.0006	0.0002
O12	-3.309	4.000	6.310	0.0000	-0.0007	-0.0005
H13	6.420	-3.751	-0.597	0.0000	0.0001	-0.0001
H14	4.173	-3.936	1.883	0.0000	0.0000	0.0000
H15	6.521	-1.510	1.925	0.0003	0.0003	0.0002
H16	1.558	0.870	-4.789	0.0000	-0.0001	0.0001
H17	-1.227	-3.141	-4.554	0.0000	-0.0004	-0.0001
H18	-2.355	3.271	-2.921	0.0495	-0.0428	0.0393
H19	0.722	3.148	-0.953	-0.0021	0.0023	-0.0019
H20	-5.741	1.888	1.634	0.0004	0.0001	-0.0001
H21	-3.612	4.469	1.549	0.0001	-0.0002	-0.0001
H22	-3.287	0.261	5.590	0.0000	0.0000	0.0001

CP(C)[C@@H]1CCC=C[C@H]1c1ccc(Cl)cc1

atom	x (bohr)	y (bohr)	z (bohr)	Fx (hartree/bohr)	Fy (hartree/bohr)	Fz (hartree/bohr)
C1	-1.499	-0.065	4.428	-0.0004	-0.0003	0.0001
P2	-0.681	2.838	2.694	-0.0001	0.0000	-0.0001
C3	1.722	3.982	4.932	0.0000	0.0002	0.0000
C4	1.388	1.565	0.143	0.0003	0.0000	0.0003
C5	3.362	3.497	-0.719	-0.0025	-0.0006	-0.0003
C6	5.238	2.296	-2.547	0.0057	-0.0012	-0.0047
C7	3.930	0.759	-4.534	0.0407	-0.0215	-0.0606
C8	1.501	0.108	-4.382	0.0034	-0.0031	-0.0074
C9	-0.186	0.754	-2.171	0.0009	0.0008	0.0012
C10	-1.938	-1.418	-1.580	0.0004	-0.0006	-0.0002
C11	-0.970	-3.818	-1.071	-0.0003	-0.0002	0.0001
C12	-2.552	-5.809	-0.425	0.0002	0.0002	-0.0001
C13	-5.143	-5.393	-0.302	0.0003	-0.0002	0.0002
Cl14	-7.129	-7.864	0.513	-0.0001	0.0001	-0.0001
C15	-6.159	-3.036	-0.830	-0.0005	-0.0004	0.0001
C16	-4.543	-1.064	-1.472	-0.0001	0.0009	-0.0001
H17	-2.940	-1.149	3.441	0.0004	0.0002	0.0001
H18	0.155	-1.260	4.731	0.0000	0.0000	0.0000
H19	-2.258	0.487	6.262	-0.0001	0.0001	-0.0001
H20	3.265	2.631	5.173	0.0000	0.0001	0.0000
H21	0.800	4.255	6.754	0.0001	0.0001	-0.0001
H22	2.488	5.796	4.340	0.0000	-0.0003	0.0001
H23	2.384	-0.098	0.883	-0.0002	0.0001	0.0000
H24	4.383	4.273	0.889	0.0006	-0.0001	-0.0002
H25	2.396	5.070	-1.647	-0.0001	0.0002	-0.0001
H26	6.384	3.758	-3.448	-0.0005	-0.0003	0.0005
H27	6.563	1.098	-1.504	-0.0003	-0.0001	-0.0004
H28	5.350	0.002	-6.655	-0.0482	0.0256	0.0718
H29	0.638	-0.964	-5.899	-0.0002	0.0002	0.0003
H30	-1.374	2.364	-2.705	0.0001	0.0002	-0.0001
H31	1.048	-4.135	-1.173	0.0001	0.0000	-0.0002
H32	-1.802	-7.664	-0.022	0.0000	0.0001	0.0000
H33	-8.179	-2.754	-0.737	0.0002	0.0001	0.0000
H34	-5.324	0.787	-1.858	0.0001	-0.0002	0.0000

NCC1=CC1

atom	x (bohr)	y (bohr)	z (bohr)	Fx (hartree/bohr)	Fy (hartree/bohr)	Fz (hartree/bohr)
N1	3.095	2.012	1.505	-0.0017	-0.0007	0.0023
C2	0.362	1.709	1.396	-0.0147	-0.0067	0.0408
C3	-0.562	-0.351	-0.257	-0.0007	0.0001	0.0025
C4	-0.121	-2.197	-1.802	0.0002	-0.0001	-0.0002
C5	-2.870	-1.684	-1.258	0.0003	0.0006	0.0002
H6	3.781	2.309	-0.253	-0.0003	0.0002	-0.0007
H7	3.896	0.392	2.128	0.0001	-0.0001	0.0000
H8	-0.478	3.487	0.770	-0.0005	-0.0006	0.0020
H9	-0.422	1.368	3.499	0.0171	0.0075	-0.0468
H10	1.182	-3.365	-2.824	0.0001	-0.0001	0.0000
H11	-3.910	-2.956	-0.028	0.0001	0.0000	0.0001
H12	-4.024	-0.760	-2.682	-0.0001	-0.0001	-0.0001

C#CC[C@@H](O)CON=O

atom	x (bohr)	y (bohr)	z (bohr)	Fx (hartree/bohr)	Fy (hartree/bohr)	Fz (hartree/bohr)
C1	0.179	5.713	0.937	-0.0002	-0.0012	-0.0011
C2	-0.057	4.036	-0.587	-0.0007	0.0016	0.0021
C3	-0.346	1.951	-2.371	-0.0559	0.0064	0.0372
C4	-0.854	-0.554	-1.054	-0.0017	-0.0004	0.0020
O5	-1.274	-2.345	-2.991	0.0001	-0.0003	-0.0004
C6	1.348	-1.346	0.593	-0.0004	0.0004	0.0002
O7	0.848	-3.800	1.628	0.0000	-0.0002	-0.0001
N8	0.051	-3.552	4.198	0.0000	0.0001	0.0000
O9	-0.485	-5.519	5.047	0.0001	0.0001	-0.0002
H10	0.382	7.209	2.257	0.0001	0.0002	0.0001
H11	1.214	1.778	-3.435	0.0591	-0.0066	-0.0403
H12	-1.915	2.329	-3.650	-0.0011	0.0001	0.0008
H13	-2.535	-0.369	0.142	0.0002	-0.0002	-0.0001
H14	-1.401	-3.981	-2.212	0.0001	0.0004	-0.0001
H15	3.057	-1.531	-0.537	0.0004	-0.0002	0.0000
H16	1.653	-0.007	2.126	0.0000	-0.0001	-0.0001